Computed bond lengths and angles (gas phase, atoms numbered as in the SMILES, hydrogens last)

O=CCC(=O)OC(=O)CBr

bond	length (Å)
O1=C2	1.205
C2-C3	1.509
C3-C4	1.507
C4=O5	1.191
C4-O6	1.382
O6-C7	1.372
C7=O8	1.192
C7-C9	1.502
C9-Br10	1.917

angle	value (degrees)
O1-C2-C3	125.1
C2-C3-C4	115.9
C3-C4-O5	123.5
C3-C4-O6	118.6
O5-C4-O6	117.8
C4-O6-C7	122.1
O6-C7-O8	124.3
O6-C7-C9	107.6
O8-C7-C9	128.1
C7-C9-Br10	112.6

CN(C)[C@@H]1NC(=O)[C@@H]1CCl

bond	length (Å)
C1-N2	1.458
N2-C3	1.455
N2-C4	1.444
C4-N5	1.458
N5-C6	1.367
C6=O7	1.200
C6-C8	1.540
C8-C9	1.506
C9-Cl10	1.793
C8-C4	1.565

angle	value (degrees)
C1-N2-C3	109.6
C1-N2-C4	109.4
C3-N2-C4	110.9
N2-C4-N5	113.8
N2-C4-C8	116.5
N5-C4-C8	87.3
C4-N5-C6	96.0
N5-C6-O7	133.2
N5-C6-C8	91.6
O7-C6-C8	135.2
C6-C8-C9	114.0
C6-C8-C4	85.1
C9-C8-C4	120.5
C8-C9-Cl10	112.3

CN[C@@H]1C[C@@H](OC(F)(F)F)[C@@H](CO)CN1

bond	length (Å)
C1-N2	1.455
N2-C3	1.442
C3-C4	1.521
C4-C5	1.516
C5-O6	1.461
O6-C7	1.331
C7-F8	1.340
C7-F9	1.324
C7-F10	1.341
C5-C11	1.521
C11-C12	1.513
C12-O13	1.421
C11-C14	1.521
C14-N15	1.462
N15-C3	1.468

angle	value (degrees)
C1-N2-C3	114.4
N2-C3-C4	109.2
N2-C3-N15	112.4
C4-C3-N15	108.4
C3-C4-C5	112.0
C4-C5-O6	108.5
C4-C5-C11	111.2
O6-C5-C11	107.0
C5-O6-C7	115.9
O6-C7-F8	113.1
O6-C7-F9	108.5
O6-C7-F10	112.8
F8-C7-F9	108.2
F8-C7-F10	106.2

CN[C@@H]1C[C@H](OC(F)(F)F)[C@@H](CO)CN1

bond	length (Å)
C1-N2	1.456
N2-C3	1.448
C3-C4	1.529
C4-C5	1.515
C5-O6	1.457
O6-C7	1.328
C7-F8	1.339
C7-F9	1.320
C7-F10	1.353
C5-C11	1.516
C11-C12	1.524
C12-O13	1.421
C11-C14	1.533
C14-N15	1.456
N15-C3	1.452

angle	value (degrees)
C1-N2-C3	113.9
N2-C3-C4	110.8
N2-C3-N15	106.9
C4-C3-N15	112.5
C3-C4-C5	109.9
C4-C5-O6	108.9
C4-C5-C11	112.2
O6-C5-C11	107.9
C5-O6-C7	115.9
O6-C7-F8	113.3
O6-C7-F9	109.0
O6-C7-F10	112.5
F8-C7-F9	108.5
F8-C7-F10	105.7